## Conformers, computed (gas phase, atoms numbered as in the SMILES, hydrogens last, ±0.1 kcal/mol)

### OCCOCCF

conformer,shape,energy above the lowest (kcal/mol)
1,H8-O1-C2-C3 50°; O1-C2-C3-O4 -61°; C2-C3-O4-C5 173°; C3-O4-C5-C6 -175°; O4-C5-C6-F7 70°,0.00
2,H8-O1-C2-C3 -51°; O1-C2-C3-O4 61°; C2-C3-O4-C5 -165°; C3-O4-C5-C6 -77°; O4-C5-C6-F7 74°,0.32
3,H8-O1-C2-C3 -72°; O1-C2-C3-O4 64°; C2-C3-O4-C5 -95°; C3-O4-C5-C6 140°; O4-C5-C6-F7 -69°,0.81
4,H8-O1-C2-C3 48°; O1-C2-C3-O4 -56°; C2-C3-O4-C5 -81°; C3-O4-C5-C6 168°; O4-C5-C6-F7 -70°,1.06
5,H8-O1-C2-C3 53°; O1-C2-C3-O4 -61°; C2-C3-O4-C5 172°; C3-O4-C5-C6 83°; O4-C5-C6-F7 178°,1.79

### OCCOCCO

conformer,shape,energy above the lowest (kcal/mol)
1,H8-O1-C2-C3 -51°; O1-C2-C3-O4 61°; C2-C3-O4-C5 -174°; C3-O4-C5-C6 -174°; O4-C5-C6-O7 62°,0.00
2,H8-O1-C2-C3 52°; O1-C2-C3-O4 -61°; C2-C3-O4-C5 169°; C3-O4-C5-C6 77°; O4-C5-C6-O7 55°; hydrogen bond O7-H···O4 2.29 Å,1.06
3,H8-O1-C2-C3 174°; O1-C2-C3-O4 -68°; C2-C3-O4-C5 132°; C3-O4-C5-C6 -71°; O4-C5-C6-O7 -54°; hydrogen bond O7-H···O1 2.06 Å,1.87
4,H8-O1-C2-C3 47°; O1-C2-C3-O4 -58°; C2-C3-O4-C5 -88°; C3-O4-C5-C6 -88°; O4-C5-C6-O7 -58°,2.21
5,H8-O1-C2-C3 -51°; O1-C2-C3-O4 61°; C2-C3-O4-C5 -177°; C3-O4-C5-C6 180°; O4-C5-C6-O7 178°,2.36

### OCCOCCc1ccccc1

conformer,shape,energy above the lowest (kcal/mol)
1,H13-O1-C2-C3 51°; O1-C2-C3-O4 -61°; C2-C3-O4-C5 176°; C3-O4-C5-C6 -179°; O4-C5-C6-C7 -179°,0.00
2,H13-O1-C2-C3 -56°; O1-C2-C3-O4 57°; C2-C3-O4-C5 81°; C3-O4-C5-C6 -161°; O4-C5-C6-C7 65°,0.06
3,H13-O1-C2-C3 -50°; O1-C2-C3-O4 61°; C2-C3-O4-C5 -176°; C3-O4-C5-C6 -174°; O4-C5-C6-C7 67°,0.26
4,H13-O1-C2-C3 -51°; O1-C2-C3-O4 62°; C2-C3-O4-C5 -176°; C3-O4-C5-C6 -174°; O4-C5-C6-C7 66°,0.26
5,H13-O1-C2-C3 51°; O1-C2-C3-O4 -62°; C2-C3-O4-C5 171°; C3-O4-C5-C6 -78°; O4-C5-C6-C7 -58°,0.36

### OCCOCOC(F)(F)F

conformer,shape,energy above the lowest (kcal/mol)
1,H11-O1-C2-C3 -58°; O1-C2-C3-O4 63°; C2-C3-O4-C5 -170°; C3-O4-C5-O6 -65°; O4-C5-O6-C7 -75°,0.00
2,H11-O1-C2-C3 -52°; O1-C2-C3-O4 65°; C2-C3-O4-C5 -169°; C3-O4-C5-O6 70°; O4-C5-O6-C7 78°,0.15
3,H11-O1-C2-C3 76°; O1-C2-C3-O4 -79°; C2-C3-O4-C5 77°; C3-O4-C5-O6 -84°; O4-C5-O6-C7 -87°; hydrogen bond O1-H···O6 2.01 Å,0.76
4,H11-O1-C2-C3 58°; O1-C2-C3-O4 -62°; C2-C3-O4-C5 172°; C3-O4-C5-O6 71°; O4-C5-O6-C7 178°,1.26
5,H11-O1-C2-C3 -47°; O1-C2-C3-O4 59°; C2-C3-O4-C5 88°; C3-O4-C5-O6 70°; O4-C5-O6-C7 80°,1.71

### OCCOC[SiH3]

conformer,shape,energy above the lowest (kcal/mol)
1,H7-O1-C2-C3 -52°; O1-C2-C3-O4 62°; C2-C3-O4-C5 -176°; C3-O4-C5-Si6 180°,0.00
2,H7-O1-C2-C3 -51°; O1-C2-C3-O4 60°; C2-C3-O4-C5 -176°; C3-O4-C5-Si6 -83°,1.63
3,H7-O1-C2-C3 -180°; O1-C2-C3-O4 -180°; C2-C3-O4-C5 180°; C3-O4-C5-Si6 -180°,2.55
4,H7-O1-C2-C3 -71°; O1-C2-C3-O4 180°; C2-C3-O4-C5 179°; C3-O4-C5-Si6 179°,2.65
5,H7-O1-C2-C3 43°; O1-C2-C3-O4 -55°; C2-C3-O4-C5 -84°; C3-O4-C5-Si6 -89°; hydrogen bond O1-H···O4 2.27 Å,2.75

### OCCOCc1ccco1

conformer,shape,energy above the lowest (kcal/mol)
1,H11-O1-C2-C3 52°; O1-C2-C3-O4 -61°; C2-C3-O4-C5 172°; C3-O4-C5-C6 65°; O4-C5-C6-C7 -111°,0.00
2,H11-O1-C2-C3 -49°; O1-C2-C3-O4 62°; C2-C3-O4-C5 -170°; C3-O4-C5-C6 69°; O4-C5-C6-C7 -114°,0.12
3,H11-O1-C2-C3 -50°; O1-C2-C3-O4 61°; C2-C3-O4-C5 -171°; C3-O4-C5-C6 -63°; O4-C5-C6-C7 -80°,0.33
4,H11-O1-C2-C3 -55°; O1-C2-C3-O4 60°; C2-C3-O4-C5 -172°; C3-O4-C5-C6 74°; O4-C5-C6-C7 20°,1.04
5,H11-O1-C2-C3 -51°; O1-C2-C3-O4 62°; C2-C3-O4-C5 -173°; C3-O4-C5-C6 -179°; O4-C5-C6-C7 7°,1.29